# Conformers, computed (gas phase, atoms numbered as in the SMILES, hydrogens last, ±0.004 eV)

## COC(=O)[C@@H]1CC[C@@]2(NCc3cnncn3)NCCC[C@@H]2C1

conformer,shape,relative energy (eV)
1,C1-O2-C3-O4 1°; O2-C3-C5-C6 -163°; C7-C8-N9-C10 65°; C8-N9-C10-C11 78°; N9-C10-C11-C12 -118°; C3 on C5 equatorial; N9 on C8 axial; N17 on C8 equatorial; C20 on C21 equatorial; C7 on C8 equatorial; N9 on C8 axial; C22 on C21 equatorial,0.000
2,C1-O2-C3-O4 1°; O2-C3-C5-C6 -154°; C7-C8-N9-C10 56°; C8-N9-C10-C11 164°; N9-C10-C11-C12 -15°; C3 on C5 equatorial; N9 on C8 axial; N17 on C8 equatorial; C20 on C21 equatorial; C7 on C8 equatorial; N9 on C8 axial; C22 on C21 equatorial,0.001
3,C1-O2-C3-O4 -1°; O2-C3-C5-C6 -72°; C7-C8-N9-C10 62°; C8-N9-C10-C11 76°; N9-C10-C11-C12 82°; C3 on C5 equatorial; N9 on C8 axial; N17 on C8 equatorial; C20 on C21 equatorial; C7 on C8 equatorial; N9 on C8 axial; C22 on C21 equatorial; hydrogen bond N17-H···N16 2.30 Å,0.033
4,C1-O2-C3-O4 -2°; O2-C3-C5-C6 -81°; C7-C8-N9-C10 68°; C8-N9-C10-C11 -78°; N9-C10-C11-C12 131°; C3 on C5 equatorial; N9 on C8 axial; N17 on C8 equatorial; C20 on C21 equatorial; C7 on C8 equatorial; N9 on C8 axial; C22 on C21 equatorial,0.059
5,C1-O2-C3-O4 -1°; O2-C3-C5-C6 -89°; C7-C8-N9-C10 51°; C8-N9-C10-C11 167°; N9-C10-C11-C12 78°; C3 on C5 equatorial; N9 on C8 axial; N17 on C8 equatorial; C20 on C21 equatorial; C7 on C8 equatorial; N9 on C8 axial; C22 on C21 equatorial,0.077

## COC(=O)[C@@H]1CC[C@@]2(NCc3cnncn3)NCCC[C@H]2C1

conformer,shape,relative energy (eV)
1,C1-O2-C3-O4 1°; O2-C3-C5-C6 -161°; C7-C8-N9-C10 62°; C8-N9-C10-C11 176°; N9-C10-C11-C12 89°; C3 on C5 equatorial; N9 on C8 axial; N17 on C8 equatorial; C20 on C21 axial; C7 on C8 axial; N9 on C8 equatorial; C22 on C21 equatorial,0.000
2,C1-O2-C3-O4 1°; O2-C3-C5-C6 -162°; C7-C8-N9-C10 49°; C8-N9-C10-C11 68°; N9-C10-C11-C12 -116°; C3 on C5 equatorial; N9 on C8 axial; N17 on C8 equatorial; C20 on C21 axial; C7 on C8 axial; N9 on C8 equatorial; C22 on C21 equatorial,0.030
3,C1-O2-C3-O4 1°; O2-C3-C5-C6 -156°; C7-C8-N9-C10 63°; C8-N9-C10-C11 -102°; N9-C10-C11-C12 123°; C3 on C5 equatorial; N9 on C8 axial; N17 on C8 equatorial; C20 on C21 axial; C7 on C8 axial; N9 on C8 equatorial; C22 on C21 equatorial,0.057
4,C1-O2-C3-O4 1°; O2-C3-C5-C6 -156°; C7-C8-N9-C10 51°; C8-N9-C10-C11 157°; N9-C10-C11-C12 -50°,0.112
5,C1-O2-C3-O4 -1°; O2-C3-C5-C6 -93°; C7-C8-N9-C10 -167°; C8-N9-C10-C11 -157°; N9-C10-C11-C12 28°; C3 on C5 equatorial; N9 on C8 axial; N17 on C8 equatorial; C20 on C21 axial; C7 on C8 axial; N9 on C8 equatorial; C22 on C21 equatorial,0.137